## Bonds broken and formed, computed (isolated molecules, 298.15 K, bond dissociation enthalpies in kJ/mol, ±2 kJ/mol)

CP(C)c1ccno1 + chloromethane (CCl) → CP(C)C + Clc1ccno1: ΔH 15 kJ/mol
  broken: P-C in CP(C)c1ccno1 392, C-Cl in chloromethane (CCl) 350
  formed: P-C in CP(C)C 311, C-Cl in Clc1ccno1 416

CC(=O)OCNS(=O)(=O)Cc1ccccc1 + hydrogen peroxide (OO) → O=S(=O)(Cc1ccccc1)NCO + peracetic acid (CC(=O)OO): ΔH -15 kJ/mol
  broken: C-O in CC(=O)OCNS(=O)(=O)Cc1ccccc1 374, O-O in hydrogen peroxide (OO) 210
  formed: C-O in O=S(=O)(Cc1ccccc1)NCO 407, O-O in peracetic acid (CC(=O)OO) 192